Conformers, computed (gas phase, atoms numbered as in the SMILES, hydrogens last, ±0.1 kcal/mol)

C#CC[C@H](N)C(=O)NCOC(F)(F)F

| conformer | shape | ΔE (kcal/mol) |
| --- | --- | --- |
| 1 | C2-C3-C4-N5 54°; C3-C4-N5-H19 -38°; C3-C4-C6-O7 -41°; C4-C6-N8-C9 173°; C6-N8-C9-O10 -90° | 0.00 |
| 2 | C2-C3-C4-N5 54°; C3-C4-N5-H19 80°; C3-C4-C6-O7 -40°; C4-C6-N8-C9 -176°; C6-N8-C9-O10 90°; hydrogen bond N8-H···N5 2.13 Å | 0.01 |
| 3 | C2-C3-C4-N5 53°; C3-C4-N5-H19 -40°; C3-C4-C6-O7 -39°; C4-C6-N8-C9 -179°; C6-N8-C9-O10 107°; hydrogen bond N8-H···N5 2.13 Å | 0.41 |
| 4 | C2-C3-C4-N5 54°; C3-C4-N5-H19 -38°; C3-C4-C6-O7 -39°; C4-C6-N8-C9 -176°; C6-N8-C9-O10 92°; hydrogen bond N8-H···N5 2.13 Å | 0.88 |
| 5 | C2-C3-C4-N5 -61°; C3-C4-N5-H19 160°; C3-C4-C6-O7 -76°; C4-C6-N8-C9 177°; C6-N8-C9-O10 -91° | 0.98 |

C#CC[C@H](N)C(=O)NCc1ccc(C#N)cc1

| conformer | shape | ΔE (kcal/mol) |
| --- | --- | --- |
| 1 | C2-C3-C4-N5 55°; C3-C4-N5-H22 -37°; C3-C4-C6-O7 -42°; C4-C6-N8-C9 -178°; C6-N8-C9-C10 99°; hydrogen bond N8-H···N5 2.13 Å | 0.00 |
| 2 | C2-C3-C4-N5 -61°; C3-C4-N5-H22 45°; C3-C4-C6-O7 -74°; C4-C6-N8-C9 -173°; C6-N8-C9-C10 85° | 0.63 |
| 3 | C2-C3-C4-N5 -61°; C3-C4-N5-H22 43°; C3-C4-C6-O7 -75°; C4-C6-N8-C9 -180°; C6-N8-C9-C10 -90° | 0.77 |
| 4 | C2-C3-C4-N5 -60°; C3-C4-N5-H22 -44°; C3-C4-C6-O7 -37°; C4-C6-N8-C9 175°; C6-N8-C9-C10 -92° | 0.78 |

C#CCCNC(=O)[C@H](N)B(O)O

| conformer | shape | ΔE (kcal/mol) |
| --- | --- | --- |
| 1 | C2-C3-C4-N5 -179°; C3-C4-N5-C6 -80°; C4-N5-C6-O7 3°; N5-C6-C8-N9 175°; C6-C8-N9-H20 3°; hydrogen bond N5-H···O11 2.18 Å; hydrogen bond N9-H···O7 2.09 Å; hydrogen bond O12-H···N9 2.06 Å | 0.00 |
| 2 | C2-C3-C4-N5 -179°; C3-C4-N5-C6 -77°; C4-N5-C6-O7 -3°; N5-C6-C8-N9 -101°; C6-C8-N9-H20 -177°; hydrogen bond O12-H···O7 1.88 Å | 3.96 |
| 3 | C2-C3-C4-N5 -62°; C3-C4-N5-C6 -79°; C4-N5-C6-O7 -6°; N5-C6-C8-N9 -165°; C6-C8-N9-H20 -140°; hydrogen bond N9-H···O7 2.12 Å | 5.06 |